Electron affinities of radicals (computed, gas phase, 298.15 K, ±2 kJ/mol):

radical	anion	electron affinity (kJ/mol)
[NH]CCN(C=O)CC=O	[NH-]CCN(C=O)CC=O	150
NCCN([CH]C=O)C=O	NCCN(C=O)[CH-]C=O	208